Calculated conformers (gas phase, atoms numbered as in the SMILES, hydrogens last, ±0.004 eV)

**O=C/C=C/COC(F)(F)F**

{"conformer": "1", "shape": "O1-C2-C3-C4 180°; C3-C4-C5-O6 0°; C4-C5-O6-C7 -180°; C5-O6-C7-F8 60°", "delta_e_ev": 0.000}
{"conformer": "2", "shape": "O1-C2-C3-C4 -179°; C3-C4-C5-O6 133°; C4-C5-O6-C7 175°; C5-O6-C7-F8 60°", "delta_e_ev": 0.025}
{"conformer": "3", "shape": "O1-C2-C3-C4 0°; C3-C4-C5-O6 0°; C4-C5-O6-C7 -180°; C5-O6-C7-F8 -180°", "delta_e_ev": 0.053}
{"conformer": "4", "shape": "O1-C2-C3-C4 -179°; C3-C4-C5-O6 -123°; C4-C5-O6-C7 -121°; C5-O6-C7-F8 180°", "delta_e_ev": 0.054}
{"conformer": "5", "shape": "O1-C2-C3-C4 5°; C3-C4-C5-O6 -129°; C4-C5-O6-C7 -175°; C5-O6-C7-F8 -179°", "delta_e_ev": 0.110}

**O=C/C=C\COC(F)(F)F**

{"conformer": "1", "shape": "O1-C2-C3-C4 0°; C3-C4-C5-O6 180°; C4-C5-O6-C7 176°; C5-O6-C7-F8 179°", "delta_e_ev": 0.000}
{"conformer": "2", "shape": "O1-C2-C3-C4 -3°; C3-C4-C5-O6 -179°; C4-C5-O6-C7 91°; C5-O6-C7-F8 -177°", "delta_e_ev": 0.021}
{"conformer": "3", "shape": "O1-C2-C3-C4 -178°; C3-C4-C5-O6 -135°; C4-C5-O6-C7 -172°; C5-O6-C7-F8 61°", "delta_e_ev": 0.070}
{"conformer": "4", "shape": "O1-C2-C3-C4 179°; C3-C4-C5-O6 -5°; C4-C5-O6-C7 -179°; C5-O6-C7-F8 -61°", "delta_e_ev": 0.107}

**O=C/C=C\C[N+](=O)[O-]**

{"conformer": "1", "shape": "O1-C2-C3-C4 1°; C3-C4-C5-N6 179°; C4-C5-N6-O7 -31°", "delta_e_ev": 0.000}
{"conformer": "2", "shape": "O1-C2-C3-C4 -177°; C3-C4-C5-N6 -120°; C4-C5-N6-O7 120°", "delta_e_ev": 0.064}

**O=CC/C=C\C1CC1**

{"conformer": "1", "shape": "O1-C2-C3-C4 121°; C2-C3-C4-C5 -110°; C4-C5-C6-C7 120°", "delta_e_ev": 0.000}
{"conformer": "2", "shape": "O1-C2-C3-C4 1°; C2-C3-C4-C5 -130°; C4-C5-C6-C7 130°", "delta_e_ev": 0.003}
{"conformer": "3", "shape": "O1-C2-C3-C4 -122°; C2-C3-C4-C5 -101°; C4-C5-C6-C7 -66°", "delta_e_ev": 0.003}
{"conformer": "4", "shape": "O1-C2-C3-C4 -118°; C2-C3-C4-C5 -106°; C4-C5-C6-C7 149°", "delta_e_ev": 0.009}
{"conformer": "5", "shape": "O1-C2-C3-C4 -2°; C2-C3-C4-C5 -136°; C4-C5-C6-C7 -51°", "delta_e_ev": 0.010}

**O=CC/C=C/C1CCC1**

{"conformer": "1", "shape": "O1-C2-C3-C4 -117°; C2-C3-C4-C5 -109°; C4-C5-C6-C7 -129°", "delta_e_ev": 0.000}
{"conformer": "2", "shape": "O1-C2-C3-C4 -4°; C2-C3-C4-C5 -127°; C4-C5-C6-C7 -128°", "delta_e_ev": 0.008}
{"conformer": "3", "shape": "O1-C2-C3-C4 128°; C2-C3-C4-C5 -114°; C4-C5-C6-C7 -127°", "delta_e_ev": 0.018}
{"conformer": "4", "shape": "O1-C2-C3-C4 -112°; C2-C3-C4-C5 -110°; C4-C5-C6-C7 -56°", "delta_e_ev": 0.087}
{"conformer": "5", "shape": "O1-C2-C3-C4 -128°; C2-C3-C4-C5 115°; C4-C5-C6-C7 -55°", "delta_e_ev": 0.108}

**O=CC/C=C\OS(=O)(=O)O**

{"conformer": "1", "shape": "O1-C2-C3-C4 14°; C2-C3-C4-C5 -68°; C4-C5-O6-S7 135°; C5-O6-S7-O8 57°; O6-S7-O10-H16 -41°; hydrogen bond O10-H···O1 1.73 Å", "delta_e_ev": 0.000}
{"conformer": "2", "shape": "O1-C2-C3-C4 -81°; C2-C3-C4-C5 101°; C4-C5-O6-S7 -107°; C5-O6-S7-O8 -148°; O6-S7-O10-H16 -69°; hydrogen bond O10-H···O1 1.70 Å", "delta_e_ev": 0.064}
{"conformer": "3", "shape": "O1-C2-C3-C4 41°; C2-C3-C4-C5 -95°; C4-C5-O6-S7 118°; C5-O6-S7-O8 158°; O6-S7-O10-H16 58°; hydrogen bond O10-H···O1 1.77 Å", "delta_e_ev": 0.070}